Bond lengths and angles (calculated, isolated molecules, atoms numbered as in the SMILES, hydrogens last)

**c1cc2nccc(COC3CCCC3)c2cn1**

| bond | length (Å) |
| --- | --- |
| C1:C2 | 1.369 |
| C2:C3 | 1.411 |
| C3:N4 | 1.366 |
| N4:C5 | 1.312 |
| C5:C6 | 1.415 |
| C6:C7 | 1.370 |
| C7-C8 | 1.508 |
| C8-O9 | 1.410 |
| O9-C10 | 1.429 |
| C10-C11 | 1.527 |
| C11-C12 | 1.536 |
| C12-C13 | 1.549 |
| C13-C14 | 1.539 |
| C7:C15 | 1.422 |
| C15:C16 | 1.420 |
| C16:N17 | 1.314 |
| N17:C1 | 1.360 |
| C15:C3 | 1.412 |
| C14-C10 | 1.520 |

| angle | value (degrees) |
| --- | --- |
| C2-C1-N17 | 124.0 |
| C1-C2-C3 | 119.0 |
| C2-C3-N4 | 118.9 |
| C2-C3-C15 | 117.8 |
| N4-C3-C15 | 123.3 |
| C3-N4-C5 | 116.6 |
| N4-C5-C6 | 124.5 |
| C5-C6-C7 | 119.8 |
| C6-C7-C8 | 121.2 |
| C6-C7-C15 | 117.4 |
| C8-C7-C15 | 121.4 |
| C7-C8-O9 | 114.7 |
| C8-O9-C10 | 115.2 |
| O9-C10-C11 | 112.6 |

**c1cc2nccnc2cn1**

| bond | length (Å) |
| --- | --- |
| C1:C2 | 1.370 |
| C2:C3 | 1.410 |
| C3:N4 | 1.365 |
| N4:C5 | 1.309 |
| C5:C6 | 1.422 |
| C6:N7 | 1.310 |
| N7:C8 | 1.361 |
| C8:C9 | 1.418 |
| C9:N10 | 1.311 |
| N10:C1 | 1.362 |
| C8:C3 | 1.408 |

| angle | value (degrees) |
| --- | --- |
| C2-C1-N10 | 124.2 |
| C1-C2-C3 | 118.5 |
| C2-C3-N4 | 120.7 |
| C2-C3-C8 | 117.9 |
| N4-C3-C8 | 121.4 |
| C3-N4-C5 | 115.3 |
| N4-C5-C6 | 123.1 |
| C5-C6-N7 | 122.6 |
| C6-N7-C8 | 115.3 |
| N7-C8-C9 | 119.5 |
| N7-C8-C3 | 122.1 |
| C9-C8-C3 | 118.3 |
| C8-C9-N10 | 123.4 |
| C9-N10-C1 | 117.6 |

**c1cc2ncnc(CC[C@H]3CC[C@@H]4[C@H]3C[C@@H]3CCCC[C@H]34)c2cn1**

| bond | length (Å) |
| --- | --- |
| C1:C2 | 1.370 |
| C2:C3 | 1.410 |
| C3:N4 | 1.363 |
| N4:C5 | 1.309 |
| C5:N6 | 1.360 |
| N6:C7 | 1.316 |
| C7-C8 | 1.498 |
| C8-C9 | 1.538 |
| C9-C10 | 1.525 |
| C10-C11 | 1.530 |
| C11-C12 | 1.526 |
| C12-C13 | 1.534 |
| C13-C14 | 1.570 |
| C14-C15 | 1.543 |
| C15-C16 | 1.522 |
| C16-C17 | 1.517 |
| C17-C18 | 1.531 |
| C18-C19 | 1.530 |
| C19-C20 | 1.530 |
| C20-C21 | 1.517 |
| C7:C22 | 1.425 |
| C22:C23 | 1.417 |
| C23:N24 | 1.314 |
| N24:C1 | 1.360 |
| C22:C3 | 1.407 |
| C14-C10 | 1.545 |
| C21-C16 | 1.523 |
| C21-C13 | 1.530 |

| angle | value (degrees) |
| --- | --- |
| C2-C1-N24 | 124.3 |
| C1-C2-C3 | 118.6 |
| C2-C3-N4 | 120.3 |
| C2-C3-C22 | 118.1 |
| N4-C3-C22 | 121.7 |
| C3-N4-C5 | 115.3 |
| N4-C5-N6 | 128.2 |
| C5-N6-C7 | 117.2 |
| N6-C7-C8 | 117.9 |
| N6-C7-C22 | 120.4 |
| C8-C7-C22 | 121.6 |
| C7-C8-C9 | 113.9 |
| C8-C9-C10 | 115.0 |
| C9-C10-C11 | 113.1 |

**c1cc2ncnc(CC[C@H]3CC[C@@H]4[C@H]5CCCC[C@H]5C[C@@H]34)c2cn1**

| bond | length (Å) |
| --- | --- |
| C1:C2 | 1.370 |
| C2:C3 | 1.410 |
| C3:N4 | 1.363 |
| N4:C5 | 1.309 |
| C5:N6 | 1.360 |
| N6:C7 | 1.317 |
| C7-C8 | 1.497 |
| C8-C9 | 1.533 |
| C9-C10 | 1.525 |
| C10-C11 | 1.567 |
| C11-C12 | 1.553 |
| C12-C13 | 1.517 |
| C13-C14 | 1.519 |
| C14-C15 | 1.526 |
| C15-C16 | 1.524 |
| C16-C17 | 1.523 |
| C17-C18 | 1.522 |
| C18-C19 | 1.532 |
| C19-C20 | 1.563 |
| C20-C21 | 1.530 |
| C7:C22 | 1.424 |
| C22:C23 | 1.417 |
| C23:N24 | 1.313 |
| N24:C1 | 1.361 |
| C22:C3 | 1.407 |
| C21-C10 | 1.532 |
| C21-C13 | 1.521 |
| C19-C14 | 1.558 |

| angle | value (degrees) |
| --- | --- |
| C2-C1-N24 | 124.3 |
| C1-C2-C3 | 118.6 |
| C2-C3-N4 | 120.3 |
| C2-C3-C22 | 118.0 |
| N4-C3-C22 | 121.7 |
| C3-N4-C5 | 115.3 |
| N4-C5-N6 | 128.2 |
| C5-N6-C7 | 117.2 |
| N6-C7-C8 | 117.4 |
| N6-C7-C22 | 120.5 |
| C8-C7-C22 | 122.0 |
| C7-C8-C9 | 110.7 |
| C8-C9-C10 | 112.5 |
| C9-C10-C11 | 112.4 |

**c1cc2ncnnc2cn1**

| bond | length (Å) |
| --- | --- |
| C1:C2 | 1.369 |
| C2:C3 | 1.411 |
| C3:N4 | 1.356 |
| N4:C5 | 1.309 |
| C5:N6 | 1.369 |
| N6:N7 | 1.298 |
| N7:C8 | 1.359 |
| C8:C9 | 1.419 |
| C9:N10 | 1.308 |
| N10:C1 | 1.367 |
| C8:C3 | 1.403 |

| angle | value (degrees) |
| --- | --- |
| C2-C1-N10 | 124.7 |
| C1-C2-C3 | 118.0 |
| C2-C3-N4 | 122.3 |
| C2-C3-C8 | 117.9 |
| N4-C3-C8 | 119.7 |
| C3-N4-C5 | 114.2 |
| N4-C5-N6 | 127.8 |
| C5-N6-N7 | 118.4 |
| N6-N7-C8 | 118.1 |
| N7-C8-C9 | 119.2 |
| N7-C8-C3 | 121.8 |
| C9-C8-C3 | 119.1 |
| C8-C9-N10 | 122.7 |
| C9-N10-C1 | 117.6 |

**c1cc2nn[nH]c2c2c1CCCC2**

| bond | length (Å) |
| --- | --- |
| C1:C2 | 1.375 |
| C2:C3 | 1.402 |
| C3:N4 | 1.377 |
| N4:N5 | 1.290 |
| N5:N6 | 1.355 |
| N6:C7 | 1.359 |
| C7:C8 | 1.405 |
| C8:C9 | 1.386 |
| C9-C10 | 1.510 |
| C10-C11 | 1.523 |
| C11-C12 | 1.522 |
| C12-C13 | 1.523 |
| C9:C1 | 1.421 |
| C7:C3 | 1.393 |
| C13-C8 | 1.505 |

| angle | value (degrees) |
| --- | --- |
| C2-C1-C9 | 122.8 |
| C1-C2-C3 | 116.7 |
| C2-C3-N4 | 130.9 |
| C2-C3-C7 | 120.3 |
| N4-C3-C7 | 108.8 |
| C3-N4-N5 | 108.4 |
| N4-N5-N6 | 108.7 |
| N5-N6-C7 | 110.8 |
| N6-C7-C8 | 132.9 |
| N6-C7-C3 | 103.3 |
| C8-C7-C3 | 123.8 |
| C7-C8-C9 | 115.4 |
| C7-C8-C13 | 121.1 |
| C9-C8-C13 | 123.5 |